**Bond strengths (computed, isolated molecules, 298.15 K, ±0.5 kcal/mol)**

CC(C)(C)CNc1cccc(-c2ccccc2)c1

bond: radicals formed | bond dissociation enthalpy (kcal/mol)
- C-N: [CH2]C(C)(C)C + [NH]c1cccc(-c2ccccc2)c1 | 73.8
- C-C: C[C](C)C + [CH2]Nc1cccc(-c2ccccc2)c1 | 78.0
- C-C: [CH3] + C[C](C)CNc1cccc(-c2ccccc2)c1 | 86.7
- N-H: CC(C)(C)C[N]c1cccc(-c2ccccc2)c1 + [H] | 87.0
- C-H: CC(C)(C)[CH]Nc1cccc(-c2ccccc2)c1 + [H] | 91.2
- C-N: CC(C)(C)C[NH] + [c]1cccc(-c2ccccc2)c1 | 99.5
- C-H: [CH2]C(C)(C)CNc1cccc(-c2ccccc2)c1 + [H] | 101.3
- C-H: CC(C)(C)CNc1[c]c(-c2ccccc2)ccc1 + [H] | 111.8
- C-H: CC(C)(C)CNc1c[c]cc(-c2ccccc2)c1 + [H] | 112.3
- C-H: CC(C)(C)CNc1cccc(-c2c[c]ccc2)c1 + [H] | 112.4
- C-H: CC(C)(C)CNc1cccc(-c2[c]cccc2)c1 + [H] | 112.5
- C-H: CC(C)(C)CNc1[c]ccc(-c2ccccc2)c1 + [H] | 112.8
- C-H: CC(C)(C)CNc1cccc(-c2cc[c]cc2)c1 + [H] | 112.8
- C-H: CC(C)(C)CNc1cc[c]c(-c2ccccc2)c1 + [H] | 113.6
- C-C: CC(C)(C)CNc1c[c]ccc1 + [c]1ccccc1 | 117.8

CC#CC(O)C(=O)CCOC

- C-C: CC#C[CH]O + COCC[C]=O | 70.1
- C-H: CC#C[C](O)C(=O)CCOC + [H] | 72.2
- C-O: CC#C[CH]C(=O)CCOC + [OH] | 79.3
- C-C: [CH2]C(=O)C(O)C#CC + [CH2]OC | 81.5
- C-O: CC#CC(O)C(=O)CC[O] + [CH3] | 85.0
- C-O: [CH2]CC(=O)C(O)C#CC + C[O] | 86.2
- C-C: CC#CC(O)[C]=O + [CH2]COC | 88.7
- C-H: [CH2]C#CC(O)C(=O)CCOC + [H] | 91.1
- C-H: CC#CC(O)C(=O)[CH]COC + [H] | 93.2
- C-H: CC#CC(O)C(=O)C[CH]OC + [H] | 95.5
- C-H: [CH2]OCCC(=O)C(O)C#CC + [H] | 96.8
- C-C: [C]#CC + COCCC(=O)[CH]O | 103.1
- O-H: CC#CC([O])C(=O)CCOC + [H] | 109.4
- C-C: [CH3] + [C]#CC(O)C(=O)CCOC | 125.7

N#CN1CCN(N)CC1

- N-N: N#CN1CC[N]CC1 + [NH2] | 64.4
- N-H: N#CN1CCN([NH])CC1 + [H] | 82.8
- C-H: N#CN1C[CH]N(N)CC1 + [H] | 94.1
- C-H: N#CN1[CH]CN(N)CC1 + [H] | 95.6
- C-N: [C]#N + NN1CC[N]CC1 | 110.8

C=CC(N)C(=O)NCOC(F)(F)F

- C-C: C=C[CH]N + O=[C]NCOC(F)(F)F | 68.8
- C-N: C=C[CH]C(=O)NCOC(F)(F)F + [NH2] | 72.6
- C-H: C=C[C](N)C(=O)NCOC(F)(F)F + [H] | 75.0
- C-C: [CH]=C + N[CH]C(=O)NCOC(F)(F)F | 87.2
- C-O: [CH2]NC(=O)C(N)C=C + [O]C(F)(F)F | 93.4
- C-H: C=CC(N)C(=O)N[CH]OC(F)(F)F + [H] | 97.7
- C-N: C=CC(N)[C]=O + [NH]COC(F)(F)F | 98.3
- C-N: C=CC(N)C([NH])=O + [CH2]OC(F)(F)F | 101.3
- N-H: C=CC([NH])C(=O)NCOC(F)(F)F + [H] | 101.3
- C-O: C=CC(N)C(=O)NC[O] + F[C](F)F | 103.7
- C-H: C=[C]C(N)C(=O)NCOC(F)(F)F + [H] | 110.8
- C-H: [CH]=CC(N)C(=O)NCOC(F)(F)F + [H] | 111.2
- N-H: C=CC(N)C(=O)[N]COC(F)(F)F + [H] | 112.9
- C-F: C=CC(N)C(=O)NCO[C](F)F + [F] | 128.3

FC(F)(F)OCC=S

- C-O: [O]C(F)(F)F + [CH2]C=S | 75.8
- C-H: FC(F)(F)O[CH]C=S + [H] | 75.9
- C-C: [CH2]OC(F)(F)F + [CH]=S | 82.7
- C-H: FC(F)(F)OC[C]=S + [H] | 91.2
- C-O: F[C](F)F + [O]CC=S | 103.2
- C-F: [F] + F[C](F)OCC=S | 127.9

O=C1OC(C(F)(F)F)CC1F

- C-H: O=C1OC(C(F)(F)F)C[C]1F + [H] | 93.6
- C-C: O=C1O[CH]CC1F + F[C](F)F | 95.3
- C-H: O=C1O[C](C(F)(F)F)CC1F + [H] | 99.2
- C-H: O=C1OC(C(F)(F)F)[CH]C1F + [H] | 101.2
- C-F: O=C1[CH]CC(C(F)(F)F)O1 + [F] | 102.8
- C-F: O=C1OC([C](F)F)CC1F + [F] | 126.9

CC(C)(C)c1ccc(O)cn1

- C-C: [CH3] + C[C](C)c1ccc(O)cn1 | 76.0
- O-H: CC(C)(C)c1ccc([O])cn1 + [H] | 86.5
- C-C: C[C](C)C + Oc1cc[c]nc1 | 96.3
- C-H: [CH2]C(C)(C)c1ccc(O)cn1 + [H] | 102.4
- C-H: CC(C)(C)c1ccc(O)[c]n1 + [H] | 107.2
- C-O: CC(C)(C)c1cc[c]cn1 + [OH] | 110.8
- C-H: CC(C)(C)c1[c]cc(O)cn1 + [H] | 111.4
- C-H: CC(C)(C)c1c[c]c(O)cn1 + [H] | 112.2

COC1CC(Cl)OC1=O

- C-O: C[O] + O=C1[CH]CC(Cl)O1 | 79.5
- C-Cl: COC1C[CH]OC1=O + [Cl] | 83.4
- C-H: CO[C]1CC(Cl)OC1=O + [H] | 86.1
- C-O: [CH3] + [O]C1CC(Cl)OC1=O | 86.5
- C-H: [CH2]OC1CC(Cl)OC1=O + [H] | 97.8
- C-H: COC1C[C](Cl)OC1=O + [H] | 97.9
- C-H: COC1[CH]C(Cl)OC1=O + [H] | 101.0